# Conformers (calculated, gas phase, atoms numbered as in the SMILES, hydrogens last, ±0.004 eV)

## C=C/C=C\S[C@@H](C#N)C=C

conformer: shape | ΔE (eV)
1: C1-C2-C3-C4 -176°; C3-C4-S5-C6 -143°; C4-S5-C6-C7 -60°; S5-C6-C9-C10 -118° | 0.000
2: C1-C2-C3-C4 176°; C3-C4-S5-C6 142°; C4-S5-C6-C7 63°; S5-C6-C9-C10 -114° | 0.036
3: C1-C2-C3-C4 -176°; C3-C4-S5-C6 -136°; C4-S5-C6-C7 -53°; S5-C6-C9-C10 116° | 0.057
4: C1-C2-C3-C4 177°; C3-C4-S5-C6 142°; C4-S5-C6-C7 50°; S5-C6-C9-C10 110° | 0.062

## C=CCC(=O)SCCO

1: C1-C2-C3-C4 -119°; C2-C3-C4-O5 -68°; C3-C4-S6-C7 -176°; C4-S6-C7-C8 81°; S6-C7-C8-O9 62° | 0.000
2: C1-C2-C3-C4 125°; C2-C3-C4-O5 47°; C3-C4-S6-C7 -175°; C4-S6-C7-C8 -87°; S6-C7-C8-O9 57°; hydrogen bond O9-H···O5 2.06 Å | 0.006
3: C1-C2-C3-C4 2°; C2-C3-C4-O5 84°; C3-C4-S6-C7 177°; C4-S6-C7-C8 -85°; S6-C7-C8-O9 57°; hydrogen bond O9-H···O5 2.10 Å | 0.012
4: C1-C2-C3-C4 -113°; C2-C3-C4-O5 89°; C3-C4-S6-C7 173°; C4-S6-C7-C8 88°; S6-C7-C8-O9 -57°; hydrogen bond O9-H···O5 2.05 Å | 0.023
5: C1-C2-C3-C4 -114°; C2-C3-C4-O5 86°; C3-C4-S6-C7 177°; C4-S6-C7-C8 -86°; S6-C7-C8-O9 56°; hydrogen bond O9-H···O5 2.10 Å | 0.024

## Cc1ccc([C@H]2CC[C@H](CO)CC2)cc1

1: C4-C5-C6-C7 117°; C8-C9-C10-O11 175°; C9-C10-O11-H29 180°; C5 on C6 equatorial; C10 on C9 equatorial | 0.000
2: C4-C5-C6-C7 118°; C8-C9-C10-O11 63°; C9-C10-O11-H29 -66°; C5 on C6 equatorial; C10 on C9 equatorial | 0.002
3: C4-C5-C6-C7 -48°; C8-C9-C10-O11 62°; C9-C10-O11-H29 61° | 0.285
4: C4-C5-C6-C7 112°; C8-C9-C10-O11 171°; C9-C10-O11-H29 179° | 0.288
5: C4-C5-C6-C7 108°; C8-C9-C10-O11 56°; C9-C10-O11-H29 -178° | 0.305

## O=C(Cc1ccccc1)O/N=C/S

1: O1-C2-C3-C4 92°; C2-C3-C4-C5 -67°; O1-C2-O10-N11 -1°; C2-O10-N11-C12 -176°; N11-C12-S13-H22 0° | 0.000
2: O1-C2-C3-C4 91°; C2-C3-C4-C5 105°; O1-C2-O10-N11 -1°; C2-O10-N11-C12 -173°; N11-C12-S13-H22 0° | 0.001
3: O1-C2-C3-C4 105°; C2-C3-C4-C5 127°; O1-C2-O10-N11 179°; C2-O10-N11-C12 169°; N11-C12-S13-H22 1° | 0.014

## CC/N=C/CC(C)C

1: C1-C2-N3-C4 121°; N3-C4-C5-C6 122°; C4-C5-C6-C7 174° | 0.000
2: C1-C2-N3-C4 -121°; N3-C4-C5-C6 116°; C4-C5-C6-C7 -66° | 0.004
3: C1-C2-N3-C4 -122°; N3-C4-C5-C6 -11°; C4-C5-C6-C7 -69° | 0.010
4: C1-C2-N3-C4 -115°; N3-C4-C5-C6 11°; C4-C5-C6-C7 -167° | 0.014
5: C1-C2-N3-C4 -120°; N3-C4-C5-C6 104°; C4-C5-C6-C7 -175° | 0.027

## C=C(/C=C/CC(=O)O)c1ccncc1

1: C1-C2-C3-C4 -170°; C3-C4-C5-C6 123°; C4-C5-C6-O7 1°; C5-C6-O8-H21 -180°; C1-C2-C9-C10 -129° | 0.000
2: C1-C2-C3-C4 171°; C3-C4-C5-C6 -117°; C4-C5-C6-O7 128°; C5-C6-O8-H21 -179°; C1-C2-C9-C10 127° | 0.030
3: C1-C2-C3-C4 -170°; C3-C4-C5-C6 13°; C4-C5-C6-O7 -85°; C5-C6-O8-H21 -178°; C1-C2-C9-C10 54° | 0.075
4: C1-C2-C3-C4 171°; C3-C4-C5-C6 0°; C4-C5-C6-O7 -43°; C5-C6-O8-H21 177°; C1-C2-C9-C10 -54° | 0.088